Computed bond dissociation enthalpies (isolated molecules, 298.15 K, machine-learned potential, ±1.9 kJ/mol)

COCC1=CCCC1:

bond: radicals formed | bond dissociation enthalpy (kJ/mol)
- C-O: methoxy radical, C[O] + [CH2]C1=CCCC1 | 296
- C-H: CO[CH]C1=CCCC1 + hydrogen atom, [H] | 343
- C-O: methyl radical, [CH3] + [O]CC1=CCCC1 | 352
- C-H: COCC1=C[CH]CC1 + hydrogen atom, [H] | 352
- C-H: COCC1=CCC[CH]1 + hydrogen atom, [H] | 359
- C-H: [CH2]OCC1=CCCC1 + hydrogen atom, [H] | 402
- C-H: COCC1=CC[CH]C1 + hydrogen atom, [H] | 406
- C-C: [CH2]OC + [C]1=CCCC1 | 425
- C-H: COCC1=[C]CCC1 + hydrogen atom, [H] | 477

COCC1C=CCC1:

- C-C: [CH2]OC + [CH]1C=CCC1 | 298
- C-H: COC[C]1C=CCC1 + hydrogen atom, [H] | 349
- C-O: methyl radical, [CH3] + [O]CC1C=CCC1 | 350
- C-H: COCC1C=C[CH]C1 + hydrogen atom, [H] | 353
- C-O: methoxy radical, C[O] + [CH2]C1C=CCC1 | 361
- C-H: CO[CH]C1C=CCC1 + hydrogen atom, [H] | 398
- C-H: [CH2]OCC1C=CCC1 + hydrogen atom, [H] | 402
- C-H: COCC1[CH]CC=C1 + hydrogen atom, [H] | 406
- C-H: COCC1C=[C]CC1 + hydrogen atom, [H] | 475
- C-H: COCC1[C]=CCC1 + hydrogen atom, [H] | 476

CP(C)C1=CCCC1:

- C-P: methyl radical, [CH3] + C[P]C1=CCCC1 | 291
- C-H: CP(C)C1=C[CH]CC1 + hydrogen atom, [H] | 347
- C-H: CP(C)C1=CCC[CH]1 + hydrogen atom, [H] | 359
- C-P: C[P]C + [C]1=CCCC1 | 370
- C-H: CP(C)C1=CC[CH]C1 + hydrogen atom, [H] | 405
- C-H: [CH2]P(C)C1=CCCC1 + hydrogen atom, [H] | 408
- C-H: CP(C)C1=[C]CCC1 + hydrogen atom, [H] | 474

CS(=O)(=O)C1C=CCC1:

- C-S: C[S](=O)=O + [CH]1C=CCC1 | 243
- C-S: methyl radical, [CH3] + O=[S](=O)C1C=CCC1 | 295
- C-H: CS(=O)(=O)C1C=C[CH]C1 + hydrogen atom, [H] | 352
- C-H: CS(=O)(=O)[C]1C=CCC1 + hydrogen atom, [H] | 358
- C-H: CS(=O)(=O)C1[CH]CC=C1 + hydrogen atom, [H] | 402
- C-H: [CH2]S(=O)(=O)C1C=CCC1 + hydrogen atom, [H] | 436
- C-H: CS(=O)(=O)C1C=[C]CC1 + hydrogen atom, [H] | 478
- C-H: CS(=O)(=O)C1[C]=CCC1 + hydrogen atom, [H] | 481

CS(=O)C1=CCCC1:

- C-S: methyl radical, [CH3] + O=[S]C1=CCCC1 | 212
- C-S: C[S]=O + [C]1=CCCC1 | 285
- C-H: CS(=O)C1=C[CH]CC1 + hydrogen atom, [H] | 351
- C-H: CS(=O)C1=CCC[CH]1 + hydrogen atom, [H] | 361
- C-H: CS(=O)C1=CC[CH]C1 + hydrogen atom, [H] | 406
- C-H: [CH2]S(=O)C1=CCCC1 + hydrogen atom, [H] | 426
- C-H: CS(=O)C1=[C]CCC1 + hydrogen atom, [H] | 482

CSC1=CCCC1:

- C-S: methyl radical, [CH3] + [S]C1=CCCC1 | 279
- C-H: CSC1=C[CH]CC1 + hydrogen atom, [H] | 349
- C-H: CSC1=CCC[CH]1 + hydrogen atom, [H] | 363
- C-S: C[S] + [C]1=CCCC1 | 379
- C-H: [CH2]SC1=CCCC1 + hydrogen atom, [H] | 397
- C-H: CSC1=CC[CH]C1 + hydrogen atom, [H] | 406
- C-H: CSC1=[C]CCC1 + hydrogen atom, [H] | 479

CSC1=CCCC1C#N:

- C-S: methyl radical, [CH3] + N#CC1CCC=C1[S] | 278
- C-H: CSC1=CCC[C]1C#N + hydrogen atom, [H] | 331
- C-H: CSC1=C[CH]CC1C#N + hydrogen atom, [H] | 346
- C-S: C[S] + N#CC1[C]=CCC1 | 377
- C-H: [CH2]SC1=CCCC1C#N + hydrogen atom, [H] | 395
- C-H: CSC1=CC[CH]C1C#N + hydrogen atom, [H] | 413
- C-C: CSC1=CCC[CH]1 + [C]#N | 438
- C-H: CSC1=[C]CCC1C#N + hydrogen atom, [H] | 482

CSC1=CCCC1CO:

- C-S: methyl radical, [CH3] + OCC1CCC=C1[S] | 276
- C-C: CSC1=CCC[CH]1 + [CH2]O | 314
- C-H: CSC1=C[CH]CC1CO + hydrogen atom, [H] | 349
- C-H: CSC1=CCC[C]1CO + hydrogen atom, [H] | 362
- C-S: C[S] + OCC1[C]=CCC1 | 381
- C-H: [CH2]SC1=CCCC1CO + hydrogen atom, [H] | 401
- C-O: [CH2]C1CCC=C1SC + hydroxyl radical, [OH] | 403
- C-H: CSC1=CCCC1[CH]O + hydrogen atom, [H] | 407
- C-H: CSC1=CC[CH]C1CO + hydrogen atom, [H] | 410
- O-H: CSC1=CCCC1C[O] + hydrogen atom, [H] | 447
- C-H: CSC1=[C]CCC1CO + hydrogen atom, [H] | 477